Calculated positions (nm), relaxed molecules. Atoms in the order of the SMILES, hydrogens last

CN(C)c1ccc(C(C)(C)C)[nH]1

atom  x (nm)   y (nm)   z (nm)
C1    -0.2875  0.1791   0.0360
N2    -0.2704  0.0542   -0.0375
C3    -0.3556  0.0518   -0.1549
C4    -0.1361  0.0271   -0.0687
C5    -0.0673  0.0227   -0.1873
C6    0.0672   -0.0145  -0.1561
C7    0.0767   -0.0308  -0.0202
C8    0.1920   -0.0681  0.0685
C9    0.1602   -0.1965  0.1456
C10   0.3164   -0.0909  -0.0167
C11   0.2198   0.0450   0.1683
N12   -0.0484  -0.0047  0.0319
H13   -0.2644  0.2666   -0.0263
H14   -0.3906  0.1865   0.0703
H15   -0.2222  0.1808   0.1229
H16   -0.3316  0.1325   -0.2255
H17   -0.3449  -0.0436  -0.2059
H18   -0.4592  0.0638   -0.1234
H19   -0.1074  0.0439   -0.2849
H20   0.1477   -0.0266  -0.2264
H21   0.1408   -0.2788  0.0769
H22   0.0724   -0.1845  0.2093
H23   0.2440   -0.2239  0.2098
H24   0.4006   -0.1176  0.0472
H25   0.3428   -0.0009  -0.0722
H26   0.3005   -0.1718  -0.0880
H27   0.2431   0.1376   0.1158
H28   0.3042   0.0190   0.2323
H29   0.1336   0.0633   0.2325
H30   -0.0764  -0.0203  0.1269

CC(C)[C@H]1CC[C@H]1P(C)C

atom  x (nm)   y (nm)   z (nm)
C1    0.0289   -0.2760  0.1295
C2    0.0380   -0.1628  0.0277
C3    0.0410   -0.2193  -0.1139
C4    -0.0787  -0.0671  0.0446
C5    -0.1095  -0.0061  0.1828
C6    -0.1597  0.1202   0.1103
C7    -0.0758  0.0776   -0.0135
P8    0.0875   0.1635   -0.0084
C9    0.0290   0.3293   -0.0624
C10   0.1632   0.1104   -0.1674
H11   0.1120   -0.3456  0.1179
H12   0.0306   -0.2380  0.2317
H13   -0.0638  -0.3320  0.1158
H14   0.1306   -0.1074  0.0466
H15   0.1297   -0.2805  -0.1304
H16   0.0398   -0.1404  -0.1890
H17   -0.0467  -0.2822  -0.1307
H18   -0.1694  -0.1160  0.0076
H19   -0.1788  -0.0591  0.2478
H20   -0.0173  0.0145   0.2373
H21   -0.1377  0.2167   0.1558
H22   -0.2664  0.1145   0.0889
H23   -0.1221  0.0921   -0.1115
H24   -0.0313  0.3233   -0.1532
H25   0.1153   0.3930   -0.0815
H26   -0.0301  0.3756   0.0164
H27   0.2444   0.1792   -0.1912
H28   0.2056   0.0107   -0.1582
H29   0.0912   0.1115   -0.2494